## Reaction enthalpies from bond strengths (computed, isolated molecules, 298.15 K, bond dissociation enthalpies in kcal/mol, ±0.5 kcal/mol)

COC1CCCC(O)O1 + hydrogen peroxide (OO) -> methyl hydroperoxide (COO) + OC1CCCC(O)O1
Broken: O-C in COC1CCCC(O)O1 90.3, O-O in hydrogen peroxide (OO) 50.1
Formed: O-O in methyl hydroperoxide (COO) 44.1, C-O in OC1CCCC(O)O1 99.4
ΔH = 140.4 - 143.5 = -3.1 kcal/mol

COC1CCCC(OC(C)=O)O1 + hydrogen bromide (Br) -> bromomethane (CBr) + COC1CCCC(OC=O)O1
Broken: C-C in COC1CCCC(OC(C)=O)O1 93.5, Br-H in hydrogen bromide (Br) 87.2
Formed: C-Br in bromomethane (CBr) 70.2, C-H in COC1CCCC(OC=O)O1 98.2
ΔH = 180.7 - 168.4 = 12.3 kcal/mol